Isomers (calculated, gas phase, 298.15 K, ±0.012 eV)

**C4H7ClO2S**

isomer: ΔH relative to the lowest isomer listed (eV)
CS(=O)(=O)C/C=C/Cl: 0.064
CS(=O)(=O)C/C=C\Cl: 0.000

**C12H21N5O**

CO[C@@H]1c2nn[nH]c2[C@@H]2C[C@@H](NN)CCCC[C@H]12: 0.054
CO[C@@H]1c2nn[nH]c2[C@H]2C[C@@H](NN)CCCC[C@@H]21: 0.019
CO[C@@H]1c2nn[nH]c2[C@@H]2C[C@@H](NN)CCCC[C@@H]12: 0.011
CO[C@@H]1c2nn[nH]c2[C@H]2C[C@@H](NN)CCCC[C@H]21: 0.000

**C16H14O**

Cc1ccc(/C=C\c2cccc(C=O)c2)cc1: 0.115
Cc1ccc(/C=C/c2cccc(C=O)c2)cc1: 0.000